## Geometry and vibrations (computed, isolated molecules, Å, at the energy minimum)

### CC(C)(C)COc1cccc(S(C)(=O)=O)c1, C12H18O3S

Frequencies (harmonic, cm-1): 24, 35, 48, 69, 110, 142, 150, 201, 212, 224, 247, 262, 264, 266, 293, 311, 318, 339, 374, 420, 421, 441, 458, 496, 521, 540, 603, 603, 697, 700, 774, 784, 810, 885, 917, 923, 950, 952, 958, 964, 970, 974, 979, 997, 1009, 1050, 1084, 1089, 1097, 1124, 1177, 1188, 1239, 1261, 1283, 1306, 1315, 1332, 1350, 1356, 1378, 1402, 1404, 1412, 1437, 1458, 1462, 1464, 1486, 1493, 1495, 1502, 1513, 1515, 1524, 1530, 1627, 1646, 2998, 3027, 3029, 3034, 3050, 3059, 3100, 3103, 3104, 3111, 3122, 3126, 3166, 3175, 3193, 3208, 3218, 3228
Zero-point energy: 178.2 kcal/mol
Entropy at 298.15 K (vibrations below 60 cm^-1 counted as 60): 547.0 J/(mol K)
Rotational constants (GHz): 0.907, 0.227, 0.197

34
C12H18O3S
H -2.7191 -1.0050 2.5351
C 2.6727 0.7820 0.0342
H 4.0445 2.0618 -2.2345
C 1.3017 0.5376 0.1067
O -0.4325 -1.1547 0.2355
H 4.6654 -0.0015 -0.0121
C -2.7904 -0.7422 0.3826
H 3.6512 3.7773 -1.9176
H -3.6189 1.0312 1.3275
C 3.1546 -1.5528 0.0615
C -3.0577 -1.5898 -0.8580
C -2.8991 -1.6012 1.6392
C 3.3201 2.7473 -1.8043
H -4.0612 -2.0139 -0.8150
O 4.5465 2.5320 0.4677
O 2.1755 3.2972 0.4537
H -2.3428 -2.4074 -0.9339
C 0.8660 -0.7832 0.1552
H 2.3362 2.6106 -2.2436
S 3.2177 2.4586 -0.0631
H 1.4336 -2.8412 0.1672
H 0.6228 1.3747 0.1484
H -4.8096 0.0109 0.5198
H -2.1768 -2.4153 1.6193
H -1.2174 0.5084 1.1729
H -1.3320 0.5050 -0.6016
C 1.7990 -1.8252 0.1265
C 3.6118 -0.2365 0.0157
H -3.8987 -2.0303 1.7142
H 3.8624 -2.3691 0.0542
C -1.4061 -0.1188 0.2956
H -2.9853 -0.9863 -1.7644
C -3.7955 0.4048 0.4520
H -3.7384 1.0351 -0.4366

### CN(/C=C/O)CS(C)(=O)=O, C5H11NO3S

Frequencies (harmonic, cm-1): 32, 69, 130, 153, 185, 204, 213, 217, 258, 278, 294, 346, 381, 405, 462, 473, 517, 601, 675, 776, 786, 890, 917, 934, 972, 990, 1108, 1143, 1155, 1163, 1191, 1220, 1293, 1317, 1340, 1354, 1370, 1393, 1408, 1441, 1460, 1464, 1471, 1491, 1524, 1740, 3016, 3053, 3059, 3086, 3121, 3140, 3165, 3175, 3176, 3198, 3867
Zero-point energy: 106.2 kcal/mol
Entropy at 298.15 K (vibrations below 60 cm^-1 counted as 60): 445.4 J/(mol K)
Rotational constants (GHz): 2.039, 0.689, 0.610

21
C5H11NO3S
C 0.4681 0.0563 1.5193
H -0.5788 -1.6439 -0.7550
N 0.2004 1.0129 0.4973
H -1.2066 -2.3431 0.7762
H 1.5851 0.8665 -1.1096
H -2.6808 1.7111 -2.6292
O -2.5426 1.0701 -1.9315
H 1.0693 2.5068 -0.6456
H 1.2919 0.3825 2.1560
H -0.0301 -3.2569 -0.2051
C -1.0284 0.9113 -0.1538
H -0.5027 1.5474 -2.1237
H -1.8527 0.5759 0.4636
S 1.0185 -1.5853 0.9860
C -0.3544 -2.2663 0.1066
H 2.1891 1.5914 0.3805
O 1.2180 -2.3591 2.1787
O 2.0944 -1.4073 0.0514
C 1.3219 1.5152 -0.2700
H -0.4132 -0.1065 2.1400
C -1.2663 1.2211 -1.4322

### O=C(Cc1ccccc1)c1cccc2ncccc12, C17H13NO

Frequencies (harmonic, cm-1): 15, 19, 31, 90, 94, 171, 177, 180, 231, 279, 368, 380, 405, 410, 455, 473, 485, 502, 530, 545, 568, 604, 628, 649, 681, 707, 733, 758, 775, 818, 820, 833, 854, 857, 865, 928, 937, 949, 976, 983, 988, 998, 1006, 1006, 1019, 1050, 1050, 1082, 1095, 1118, 1163, 1171, 1175, 1200, 1216, 1228, 1231, 1266, 1296, 1301, 1333, 1349, 1363, 1399, 1429, 1438, 1481, 1489, 1505, 1532, 1540, 1615, 1633, 1639, 1651, 1655, 1738, 3077, 3136, 3163, 3174, 3177, 3187, 3188, 3198, 3200, 3203, 3209, 3213, 3231
Zero-point energy: 159.5 kcal/mol
Entropy at 298.15 K (vibrations below 60 cm^-1 counted as 60): 506.1 J/(mol K)
Rotational constants (GHz): 0.602, 0.276, 0.259

32
C17H13NO
C -1.4401 -0.3616 0.1907
H -1.6992 2.3917 0.4160
H 0.7892 -5.0790 -0.4068
H -1.6347 2.7352 -1.3240
C 0.2625 2.2492 -0.4313
C 3.0494 2.4182 -0.2966
C 0.3567 -3.2146 -1.4175
C 0.3366 -4.0988 -0.3176
H 0.3370 2.0618 1.7045
H 0.5176 2.4279 -2.5528
N -0.2027 -3.8125 0.8440
H 0.8277 -3.5194 -2.3406
C 2.4048 2.4768 -1.5280
H -1.3094 -3.0448 3.0061
H -2.4321 0.8567 1.6325
C -0.7819 -2.5853 0.9818
H -2.3782 -0.8353 3.4212
C -0.2254 -1.9823 -1.2959
C -1.3545 -2.2831 2.2410
H -0.2385 -1.2887 -2.1216
H 2.7965 2.2213 1.8261
C -1.9367 -1.0647 2.4621
C -1.2383 2.1085 -0.5282
C 0.9155 2.1833 0.7978
H 4.1265 2.4877 -0.2436
C 1.0195 2.3889 -1.5946
O -1.8061 0.3605 -2.0368
H 2.9797 2.5919 -2.4360
C -1.9631 -0.0972 1.4363
C -0.8300 -1.6284 -0.0644
C 2.3019 2.2699 0.8662
C -1.5501 0.6665 -0.8899

### O=c1ccoc([C@H]2CO2)c1, C7H6O3

Frequencies (harmonic, cm-1): 62, 122, 156, 173, 316, 402, 415, 472, 507, 576, 659, 735, 742, 837, 867, 894, 897, 940, 948, 967, 1016, 1060, 1099, 1162, 1172, 1203, 1243, 1258, 1275, 1376, 1434, 1462, 1527, 1637, 1688, 1733, 3119, 3154, 3222, 3222, 3227, 3241
Zero-point energy: 74.6 kcal/mol
Entropy at 298.15 K (vibrations below 60 cm^-1 counted as 60): 376.9 J/(mol K)
Rotational constants (GHz): 2.725, 0.973, 0.753

16
C7H6O3
C -1.0069 -1.8785 0.0279
H -0.4783 -3.0593 -1.7540
C -0.6021 -0.6337 0.6745
H 1.8719 1.6397 0.5536
C 0.3515 0.1438 0.1355
H -1.0689 -0.3290 1.5986
C 0.8151 1.4383 0.6836
O 0.2708 1.8008 1.9403
O -1.8779 -2.6153 0.4656
H 1.2684 -1.4531 -2.5316
C -0.1125 2.5698 0.8000
H -1.1371 2.4291 0.4818
H 0.2771 3.5784 0.7751
C 0.6786 -1.3129 -1.6399
C -0.2629 -2.1584 -1.2008
O 1.0134 -0.1598 -1.0101